**Electron affinities of radicals (computed, isolated molecules, 298.15 K, machine-learned potential, ±2 kJ/mol)**

radical: anion; electron affinity (kJ/mol)
[CH2]S(=O)(=O)C(=O)C(=O)[Si](C)(C)C: [CH2-]S(=O)(=O)C(=O)C(=O)[Si](C)(C)C; 294.4